Computed bond lengths and angles (gas phase, atoms numbered as in the SMILES, hydrogens last)

**C=C(CO/C=C\C(C)=O)[C@@H]1CO1**

bond: length (Å)
C1=C2: 1.333
C2-C3: 1.498
C3-O4: 1.433
O4-C5: 1.349
C5=C6: 1.341
C6-C7: 1.474
C7-C8: 1.506
C7=O9: 1.219
C2-C10: 1.485
C10-C11: 1.467
C11-O12: 1.430
O12-C10: 1.420
C1-H13: 1.080
C1-H14: 1.081
C3-H15: 1.092
C3-H16: 1.089
C5-H17: 1.085
C6-H18: 1.080
C8-H19: 1.090
C8-H20: 1.086
C8-H21: 1.089
C10-H22: 1.086
C11-H23: 1.082
C11-H24: 1.082

angle: value (degrees)
C1-C2-C3: 122.4
C1-C2-C10: 122.3
C3-C2-C10: 115.3
C2-C3-O4: 111.1
C3-O4-C5: 114.0
O4-C5-C6: 124.5
C5-C6-C7: 128.4
C6-C7-C8: 120.1
C6-C7-O9: 119.0
C8-C7-O9: 121.0
C2-C10-C11: 121.2
C2-C10-O12: 116.9
C11-C10-O12: 59.3
C10-C11-O12: 58.7

**NC(=O)[C@@H]1CCC=C1C1CC1**

bond: length (Å)
N1-C2: 1.360
C2=O3: 1.217
C2-C4: 1.525
C4-C5: 1.547
C5-C6: 1.538
C6-C7: 1.504
C7=C8: 1.340
C8-C9: 1.473
C9-C10: 1.512
C10-C11: 1.496
C8-C4: 1.514
C11-C9: 1.511
N1-H12: 1.004
N1-H13: 1.004
C4-H14: 1.089
C5-H15: 1.089
C5-H16: 1.088
C6-H17: 1.090
C6-H18: 1.093
C7-H19: 1.082
C9-H20: 1.082
C10-H21: 1.079
C10-H22: 1.079
C11-H23: 1.080
C11-H24: 1.079

angle: value (degrees)
N1-C2-O3: 122.5
N1-C2-C4: 115.5
O3-C2-C4: 121.8
C2-C4-C5: 110.5
C2-C4-C8: 113.9
C5-C4-C8: 102.6
C4-C5-C6: 105.4
C5-C6-C7: 102.5
C6-C7-C8: 112.6
C7-C8-C9: 126.3
C7-C8-C4: 110.8
C9-C8-C4: 122.9
C8-C9-C10: 120.1
C8-C9-C11: 121.0

**CNc1nccc2c1nc(C)c1ncncc12**

bond: length (Å)
C1-N2: 1.443
N2-C3: 1.347
C3:N4: 1.325
N4:C5: 1.350
C5:C6: 1.373
C6:C7: 1.412
C7:C8: 1.395
C8:N9: 1.374
N9:C10: 1.303
C10-C11: 1.494
C10:C12: 1.446
C12:N13: 1.353
N13:C14: 1.315
C14:N15: 1.352
N15:C16: 1.318
C16:C17: 1.408
C8:C3: 1.437
C17:C12: 1.399
C17:C7: 1.438
C1-H18: 1.090
C1-H19: 1.088
C1-H20: 1.086
N2-H21: 1.004
C5-H22: 1.082
C6-H23: 1.079
C11-H24: 1.089
C11-H25: 1.086
C11-H26: 1.089
C14-H27: 1.082
C16-H28: 1.083

angle: value (degrees)
C1-N2-C3: 122.2
N2-C3-N4: 119.0
N2-C3-C8: 118.5
N4-C3-C8: 122.6
C3-N4-C5: 117.5
N4-C5-C6: 125.1
C5-C6-C7: 118.0
C6-C7-C8: 118.6
C6-C7-C17: 125.3
C8-C7-C17: 116.1
C7-C8-N9: 124.5
C7-C8-C3: 118.3
N9-C8-C3: 117.1
C8-N9-C10: 119.7

**Cc1onnc1N(CF)[C@@H](CC=O)C(C)C**

bond: length (Å)
C1-C2: 1.481
C2:O3: 1.344
O3:N4: 1.410
N4:N5: 1.258
N5:C6: 1.379
C6-N7: 1.391
N7-C8: 1.398
C8-F9: 1.419
N7-C10: 1.473
C10-C11: 1.528
C11-C12: 1.504
C12=O13: 1.208
C10-C14: 1.540
C14-C15: 1.524
C14-C16: 1.525
C6:C2: 1.362
C1-H17: 1.085
C1-H18: 1.088
C1-H19: 1.089
C8-H20: 1.087
C8-H21: 1.085
C10-H22: 1.091
C11-H23: 1.088
C11-H24: 1.093
C12-H25: 1.105
C14-H26: 1.095
C15-H27: 1.091
C15-H28: 1.091
C15-H29: 1.089
C16-H30: 1.089
C16-H31: 1.089
C16-H32: 1.090

angle: value (degrees)
C1-C2-O3: 117.3
C1-C2-C6: 135.6
O3-C2-C6: 107.2
C2-O3-N4: 107.3
O3-N4-N5: 108.1
N4-N5-C6: 110.4
N5-C6-N7: 120.4
N5-C6-C2: 107.0
N7-C6-C2: 132.6
C6-N7-C8: 118.9
C6-N7-C10: 117.6
C8-N7-C10: 123.2
N7-C8-F9: 113.4
N7-C10-C11: 110.2

**C=C[C@@H](O)C[C@@H]1CO[C@@H]2[C@@H]1C[C@@H](Cc1nnn[nH]1)CC[C@H]2P(C)C**

bond: length (Å)
C1=C2: 1.332
C2-C3: 1.496
C3-O4: 1.442
C3-C5: 1.522
C5-C6: 1.525
C6-C7: 1.528
C7-O8: 1.415
O8-C9: 1.423
C9-C10: 1.544
C10-C11: 1.522
C11-C12: 1.527
C12-C13: 1.531
C13-C14: 1.494
C14:N15: 1.318
N15:N16: 1.358
N16:N17: 1.288
N17:N18: 1.345
C12-C19: 1.533
C19-C20: 1.538
C20-C21: 1.541
C21-P22: 1.861
P22-C23: 1.835
P22-C24: 1.839
C10-C6: 1.554
N18:C14: 1.344
C21-C9: 1.523
C1-H25: 1.082
C1-H26: 1.080
C2-H27: 1.085
C3-H28: 1.095
O4-H29: 0.962
C5-H30: 1.092
C5-H31: 1.094
C6-H32: 1.092
C7-H33: 1.088
C7-H34: 1.099
C9-H35: 1.102
C10-H36: 1.091
C11-H37: 1.084
C11-H38: 1.096
C12-H39: 1.097
C13-H40: 1.093
C13-H41: 1.090
N18-H42: 1.014
C19-H43: 1.094
C19-H44: 1.092
C20-H45: 1.091
C20-H46: 1.093
C21-H47: 1.095
C23-H48: 1.091
C23-H49: 1.090
C23-H50: 1.087
C24-H51: 1.092
C24-H52: 1.088
C24-H53: 1.090

angle: value (degrees)
C1-C2-C3: 123.3
C2-C3-O4: 109.8
C2-C3-C5: 112.3
O4-C3-C5: 109.1
C3-C5-C6: 114.1
C5-C6-C7: 113.3
C5-C6-C10: 118.4
C7-C6-C10: 102.2
C6-C7-O8: 104.8
C7-O8-C9: 104.1
O8-C9-C10: 105.7
O8-C9-C21: 110.6
C10-C9-C21: 116.4
C9-C10-C11: 110.0

**C=C[C@@H](O)C[C@@H]1CO[C@@H]2[C@H]1C[C@H](Cc1nnn[nH]1)CC[C@H]2P(C)C**

bond: length (Å)
C1=C2: 1.332
C2-C3: 1.497
C3-O4: 1.431
C3-C5: 1.523
C5-C6: 1.527
C6-C7: 1.539
C7-O8: 1.417
O8-C9: 1.422
C9-C10: 1.540
C10-C11: 1.529
C11-C12: 1.528
C12-C13: 1.534
C13-C14: 1.488
C14:N15: 1.316
N15:N16: 1.361
N16:N17: 1.287
N17:N18: 1.346
C12-C19: 1.524
C19-C20: 1.527
C20-C21: 1.537
C21-P22: 1.861
P22-C23: 1.835
P22-C24: 1.841
C10-C6: 1.551
N18:C14: 1.342
C21-C9: 1.522
C1-H25: 1.081
C1-H26: 1.083
C2-H27: 1.083
C3-H28: 1.096
O4-H29: 0.960
C5-H30: 1.093
C5-H31: 1.094
C6-H32: 1.090
C7-H33: 1.098
C7-H34: 1.087
C9-H35: 1.103
C10-H36: 1.092
C11-H37: 1.096
C11-H38: 1.094
C12-H39: 1.095
C13-H40: 1.091
C13-H41: 1.093
N18-H42: 1.004
C19-H43: 1.096
C19-H44: 1.093
C20-H45: 1.092
C20-H46: 1.094
C21-H47: 1.096
C23-H48: 1.091
C23-H49: 1.086
C23-H50: 1.090
C24-H51: 1.090
C24-H52: 1.089
C24-H53: 1.092

angle: value (degrees)
C1-C2-C3: 124.3
C2-C3-O4: 109.8
C2-C3-C5: 115.2
O4-C3-C5: 105.8
C3-C5-C6: 115.7
C5-C6-C7: 111.1
C5-C6-C10: 114.6
C7-C6-C10: 103.3
C6-C7-O8: 106.3
C7-O8-C9: 104.3
O8-C9-C10: 103.7
O8-C9-C21: 109.1
C10-C9-C21: 118.6
C9-C10-C11: 113.8